Torsional profiles, calculated (gas phase, the rest relaxed at each angle, atoms numbered as in the SMILES, hydrogens last, ±0.4 kJ/mol)

FC(F)(F)c1cc[nH]n1

F1-C2-C5-C6 angle (degrees): relative energy (kJ/mol)
0: 0.0
30: 0.3
60: 0.9
90: 0.3
120: 0.0
150: 0.3
180: 0.9
210: 0.3
240: 0.0
270: 0.3
300: 0.9
330: 0.3

FC(F)(F)O[C@@H]1CC=CCC1

C2-O5-C6-C7 angle (degrees): relative energy (kJ/mol)
0: 18.4
30: 13.9
60: 14.3
90: 12.6
120: 17.6
150: 11.8
180: 4.4
210: 1.3
240: 0.3
270: 1.2
300: 3.4
330: 11.5

O=C1C[C@@H](C2CC2)N1

C3-C4-C5-C6 angle (degrees): relative energy (kJ/mol)
0: 16.1
30: 11.8
60: 1.2
90: 5.9
120: 16.7
150: 11.9
180: 1.0
210: 2.5
240: 14.0
270: 16.5
300: 7.4
330: 5.3

C=C([C@@H]1CO1)C(F)(F)F

C1-C2-C6-F7 angle (degrees): relative energy (kJ/mol)
0: 0.0
30: 3.6
60: 8.6
90: 3.7
120: 0.0
150: 3.4
180: 8.6
210: 3.4
240: 0.0
270: 3.7
300: 8.6
330: 3.6

c1ccc(-c2ccc([C@@H]3CO3)cc2)cc1

C7-C8-C9-C10 angle (degrees): relative energy (kJ/mol)
0: 7.9
30: 1.6
60: 0.5
90: 4.8
120: 9.0
150: 9.7
180: 7.7
210: 1.6
240: 0.4
270: 4.9
300: 9.1
330: 9.7

Fc1ccc(C2=CCC2)cc1

C4-C5-C6-C7 angle (degrees): relative energy (kJ/mol)
0: 0.0
30: 3.4
60: 12.0
90: 17.7
120: 12.0
150: 3.3
180: 0.0
210: 3.3
240: 12.0
270: 17.7
300: 12.0
330: 3.4